Proton affinities (calculated, isolated molecules, 298.15 K, ±0.02 eV)

**Cc1[nH]cnc1O**

ion formed: atom | proton affinity (eV)
Cc1[nH]c[nH+]c1O: N | 9.762
Cc1[nH]cnc1[OH2+]: O | 7.859

**Cc1[nH]nc(F)c1CN**

Cc1[nH]nc(F)c1C[NH3+]: N | 9.524
Cc1[nH][nH+]c(F)c1CN: N | 9.322

**Cc1[nH]ncc1C=NO**

Cc1[nH][nH+]cc1C=NO: N | 9.394
Cc1[nH]ncc1C=[NH+]O: N | 9.299
Cc1[nH]ncc1C=N[OH2+]: O | 8.013

**Cc1[nH]ncc1CCO**

Cc1[nH][nH+]cc1CCO: N | 9.719
Cc1[nH]ncc1CC[OH2+]: O | 8.424

**Cc1[nH]nnc1[N+](=O)[O-]**

Cc1[nH]n[nH+]c1[N+](=O)[O-]: N | 8.790
Cc1[nH][nH+]nc1[N+](=O)[O-]: N | 8.290

**Cc1c(C(=O)O)c(SC2(C)CS2)cc2ccc(Br)cc12**

Cc1c(C(O)=[OH+])c(SC2(C)CS2)cc2ccc(Br)cc12: O | 9.245
Cc1c(C(=O)O)c([SH+]C2(C)CS2)cc2ccc(Br)cc12: S | 8.959

**Cc1c(C(C)C)cc2oncc2c1C**

Cc1c(C(C)C)cc2o[nH+]cc2c1C: N | 9.319